Proton affinities (calculated, isolated molecules, 298.15 K, ±0.02 eV):

COC1(C)CCCSC1:

| ion formed | atom | proton affinity (eV) |
| --- | --- | --- |
| COC1(C)CCC[SH+]C1 | S | 9.173 |
| C[OH+]C1(C)CCCSC1 | O | 9.080 |

COC1(C=Cc2noc(C)n2)CCC1:

| ion formed | atom | proton affinity (eV) |
| --- | --- | --- |
| COC1(C=Cc2nc(C)o[nH+]2)CCC1 | N | 9.138 |
| COC1(C=Cc2noc(C)[nH+]2)CCC1 | N | 9.086 |
| C[OH+]C1(C=Cc2noc(C)n2)CCC1 | O | 8.654 |

COC1(C=O)CC1:

| ion formed | atom | proton affinity (eV) |
| --- | --- | --- |
| COC1(C=[OH+])CC1 | O | 8.649 |
| C[OH+]C1(C=O)CC1 | O | 8.374 |

COC1(CC(F)c2nnns2)CCC(C(C)=O)CC1:

| ion formed | atom | proton affinity (eV) |
| --- | --- | --- |
| COC1(CC(F)c2[nH+]nns2)CCC(C(C)=O)CC1 | N | 9.031 |
| COC1(CC(F)c2n[nH+]ns2)CCC(C(C)=O)CC1 | N | 8.737 |
| COC1(CC(F)c2nn[nH+]s2)CCC(C(C)=O)CC1 | N | 8.453 |

COC1(CF)CCOC1C(C)(C)C:

| ion formed | atom | proton affinity (eV) |
| --- | --- | --- |
| COC1(CF)CC[OH+]C1C(C)(C)C | O | 8.811 |
| C[OH+]C1(CF)CCOC1C(C)(C)C | O | 8.634 |

COC1(Cl)CC(NCc2nocc2C(F)F)CC1CCO:

| ion formed | atom | proton affinity (eV) |
| --- | --- | --- |
| COC1(Cl)CC([NH2+]Cc2nocc2C(F)F)CC1CCO | N | 10.126 |
| COC1(Cl)CC(NCc2[nH+]occ2C(F)F)CC1CCO | N | 9.203 |

COC1(Cl)CCC1F:

| ion formed | atom | proton affinity (eV) |
| --- | --- | --- |
| C[OH+]C1(Cl)CCC1F | O | 8.045 |

COC1(Cl)CCCN1:

| ion formed | atom | proton affinity (eV) |
| --- | --- | --- |
| COC1(Cl)CCC[NH2+]1 | N | 9.442 |

COC1(Cl)CCCNC1:

| ion formed | atom | proton affinity (eV) |
| --- | --- | --- |
| COC1(Cl)CCC[NH2+]C1 | N | 9.765 |

COC1(Cl)Cc2nc[nH]c2C(B(O)O)C1:

| ion formed | atom | proton affinity (eV) |
| --- | --- | --- |
| COC1(Cl)Cc2[nH+]c[nH]c2C(B(O)O)C1 | N | 10.199 |
| C[OH+]C1(Cl)Cc2nc[nH]c2C(B(O)O)C1 | O | 8.362 |
| COC1(Cl)Cc2nc[nH]c2C(B(O)[OH2+])C1 | O | 7.641 |